Enthalpies of isomers of C8H14N2O (computed, isolated molecules, 298.15 K, ±0.009 eV):

| isomer | enthalpy above the lowest of these (eV) |
| --- | --- |
| C=C(C)CN(C)/C=C/C(N)=O | 0.000 |
| C=C(C)CN(C)/C=C\C(N)=O | 0.207 |